# Calculated bond lengths and angles (gas phase, atoms numbered as in the SMILES, hydrogens last)

## CO[C@H]1O[C@@H](Cl)C[C@@H]1C

| bond | length (Å) |
| --- | --- |
| C1-O2 | 1.418 |
| O2-C3 | 1.384 |
| C3-O4 | 1.435 |
| O4-C5 | 1.385 |
| C5-Cl6 | 1.819 |
| C5-C7 | 1.514 |
| C7-C8 | 1.527 |
| C8-C9 | 1.517 |
| C8-C3 | 1.528 |

| angle | value (degrees) |
| --- | --- |
| C1-O2-C3 | 112.8 |
| O2-C3-O4 | 112.0 |
| O2-C3-C8 | 109.3 |
| O4-C3-C8 | 106.9 |
| C3-O4-C5 | 109.7 |
| O4-C5-Cl6 | 111.5 |
| O4-C5-C7 | 105.6 |
| Cl6-C5-C7 | 110.1 |
| C5-C7-C8 | 102.0 |
| C7-C8-C9 | 114.8 |
| C7-C8-C3 | 102.9 |
| C9-C8-C3 | 113.3 |

## CO[C@H]1O[C@H](Cl)CC[C@@H]1B(O)O

| bond | length (Å) |
| --- | --- |
| C1-O2 | 1.425 |
| O2-C3 | 1.392 |
| C3-O4 | 1.429 |
| O4-C5 | 1.382 |
| C5-Cl6 | 1.829 |
| C5-C7 | 1.516 |
| C7-C8 | 1.521 |
| C8-C9 | 1.532 |
| C9-B10 | 1.587 |
| B10-O11 | 1.359 |
| B10-O12 | 1.362 |
| C9-C3 | 1.513 |

| angle | value (degrees) |
| --- | --- |
| C1-O2-C3 | 113.1 |
| O2-C3-O4 | 106.4 |
| O2-C3-C9 | 110.0 |
| O4-C3-C9 | 111.8 |
| C3-O4-C5 | 115.0 |
| O4-C5-Cl6 | 110.8 |
| O4-C5-C7 | 113.1 |
| Cl6-C5-C7 | 109.5 |
| C5-C7-C8 | 111.3 |
| C7-C8-C9 | 110.3 |
| C8-C9-B10 | 113.8 |
| C8-C9-C3 | 108.4 |
| B10-C9-C3 | 113.1 |
| C9-B10-O11 | 122.6 |

## CO[C@H]1O[C@@H](Cl)CC[C@H]1B(O)O

| bond | length (Å) |
| --- | --- |
| C1-O2 | 1.423 |
| O2-C3 | 1.389 |
| C3-O4 | 1.426 |
| O4-C5 | 1.405 |
| C5-Cl6 | 1.774 |
| C5-C7 | 1.512 |
| C7-C8 | 1.528 |
| C8-C9 | 1.535 |
| C9-B10 | 1.594 |
| B10-O11 | 1.365 |
| B10-O12 | 1.356 |
| C9-C3 | 1.516 |

| angle | value (degrees) |
| --- | --- |
| C1-O2-C3 | 113.2 |
| O2-C3-O4 | 107.4 |
| O2-C3-C9 | 110.7 |
| O4-C3-C9 | 110.4 |
| C3-O4-C5 | 111.1 |
| O4-C5-Cl6 | 106.8 |
| O4-C5-C7 | 111.3 |
| Cl6-C5-C7 | 111.5 |
| C5-C7-C8 | 108.9 |
| C7-C8-C9 | 110.4 |
| C8-C9-B10 | 112.8 |
| C8-C9-C3 | 107.7 |
| B10-C9-C3 | 113.4 |
| C9-B10-O11 | 117.2 |

## CO[C@H]1O[C@H](N)OC[C@H]1/C=N\c1ccccc1C(N)=O

| bond | length (Å) |
| --- | --- |
| C1-O2 | 1.418 |
| O2-C3 | 1.400 |
| C3-O4 | 1.406 |
| O4-C5 | 1.433 |
| C5-N6 | 1.413 |
| C5-O7 | 1.391 |
| O7-C8 | 1.416 |
| C8-C9 | 1.528 |
| C9-C10 | 1.500 |
| C10=N11 | 1.275 |
| N11-C12 | 1.415 |
| C12:C13 | 1.397 |
| C13:C14 | 1.387 |
| C14:C15 | 1.391 |
| C15:C16 | 1.386 |
| C16:C17 | 1.397 |
| C17-C18 | 1.505 |
| C18-N19 | 1.354 |
| C18=O20 | 1.220 |
| C9-C3 | 1.528 |
| C17:C12 | 1.403 |

| angle | value (degrees) |
| --- | --- |
| C1-O2-C3 | 112.8 |
| O2-C3-O4 | 112.5 |
| O2-C3-C9 | 107.7 |
| O4-C3-C9 | 110.5 |
| C3-O4-C5 | 113.8 |
| O4-C5-N6 | 110.3 |
| O4-C5-O7 | 110.2 |
| N6-C5-O7 | 107.4 |
| C5-O7-C8 | 111.4 |
| O7-C8-C9 | 110.2 |
| C8-C9-C10 | 109.8 |
| C8-C9-C3 | 108.3 |
| C10-C9-C3 | 112.1 |
| C9-C10-N11 | 127.7 |

## CO[C@H]1O[C@H](OCC(C)C)CC[C@H](C)[C@@H]1F

| bond | length (Å) |
| --- | --- |
| C1-O2 | 1.418 |
| O2-C3 | 1.398 |
| C3-O4 | 1.402 |
| O4-C5 | 1.428 |
| C5-O6 | 1.386 |
| O6-C7 | 1.424 |
| C7-C8 | 1.521 |
| C8-C9 | 1.522 |
| C8-C10 | 1.523 |
| C5-C11 | 1.512 |
| C11-C12 | 1.526 |
| C12-C13 | 1.533 |
| C13-C14 | 1.525 |
| C13-C15 | 1.521 |
| C15-F16 | 1.395 |
| C15-C3 | 1.524 |

| angle | value (degrees) |
| --- | --- |
| C1-O2-C3 | 112.4 |
| O2-C3-O4 | 112.1 |
| O2-C3-C15 | 106.6 |
| O4-C3-C15 | 114.8 |
| C3-O4-C5 | 116.3 |
| O4-C5-O6 | 108.3 |
| O4-C5-C11 | 109.4 |
| O6-C5-C11 | 108.1 |
| C5-O6-C7 | 113.8 |
| O6-C7-C8 | 112.9 |
| C7-C8-C9 | 111.0 |
| C7-C8-C10 | 109.0 |
| C9-C8-C10 | 111.3 |
| C5-C11-C12 | 112.9 |

## CO[C@H]1O[C@H](OCC(C)C)CC[C@@H](C)[C@@H]1F

| bond | length (Å) |
| --- | --- |
| C1-O2 | 1.417 |
| O2-C3 | 1.396 |
| C3-O4 | 1.401 |
| O4-C5 | 1.426 |
| C5-O6 | 1.385 |
| O6-C7 | 1.420 |
| C7-C8 | 1.515 |
| C8-C9 | 1.522 |
| C8-C10 | 1.523 |
| C5-C11 | 1.510 |
| C11-C12 | 1.523 |
| C12-C13 | 1.533 |
| C13-C14 | 1.526 |
| C13-C15 | 1.523 |
| C15-F16 | 1.395 |
| C15-C3 | 1.525 |

| angle | value (degrees) |
| --- | --- |
| C1-O2-C3 | 112.8 |
| O2-C3-O4 | 112.5 |
| O2-C3-C15 | 106.6 |
| O4-C3-C15 | 115.0 |
| C3-O4-C5 | 115.9 |
| O4-C5-O6 | 108.9 |
| O4-C5-C11 | 109.3 |
| O6-C5-C11 | 107.8 |
| C5-O6-C7 | 114.0 |
| O6-C7-C8 | 109.0 |
| C7-C8-C9 | 111.2 |
| C7-C8-C10 | 109.3 |
| C9-C8-C10 | 111.2 |
| C5-C11-C12 | 113.5 |